## Conformers, computed (isolated molecules, atoms numbered as in the SMILES, hydrogens last, machine-learned potential, ±0.1 kcal/mol)

### c1ccc(C[N@@]2C[C@H]2C2CCC2)cc1

conformer,shape,energy above the lowest (kcal/mol)
1,C3-C4-C5-N6 -29°; C4-C5-N6-C7 -145°; C7-C8-C9-C10 -92°,0.00
2,C3-C4-C5-N6 42°; C4-C5-N6-C7 91°; C7-C8-C9-C10 151°,1.30
3,C3-C4-C5-N6 148°; C4-C5-N6-C7 -148°; C7-C8-C9-C10 -96°,1.46
4,C3-C4-C5-N6 -44°; C4-C5-N6-C7 -153°; C7-C8-C9-C10 -102°,1.63

### C=C(/C=C/N)[N+](=O)[O-]

conformer,shape,energy above the lowest (kcal/mol)
1,C1-C2-C3-C4 34°; C3-C4-N5-H13 -151°; C1-C2-N6-O7 0°,0.00
2,C1-C2-C3-C4 177°; C3-C4-N5-H13 -17°; C1-C2-N6-O7 145°,0.56